**Computed geometry and vibrations (gas phase, Å, at the energy minimum)**

CC(C)c1c(OC[C@H]2CCCNC2)ccc2c1CCNC2, C18H28N2O

Frequencies (harmonic, cm-1): 19, 23, 55, 62, 75, 90, 123, 133, 147, 184, 200, 210, 217, 230, 238, 268, 298, 308, 338, 348, 376, 382, 408, 427, 445, 471, 492, 510, 512, 551, 568, 612, 643, 653, 693, 750, 758, 764, 808, 815, 823, 851, 861, 876, 883, 898, 920, 931, 935, 941, 946, 974, 980, 994, 1015, 1024, 1034, 1050, 1077, 1085, 1097, 1114, 1138, 1146, 1149, 1169, 1183, 1194, 1196, 1201, 1210, 1231, 1246, 1256, 1257, 1266, 1292, 1301, 1307, 1324, 1341, 1348, 1353, 1355, 1362, 1374, 1378, 1387, 1388, 1390, 1394, 1403, 1407, 1413, 1436, 1467, 1478, 1481, 1487, 1488, 1490, 1492, 1493, 1498, 1501, 1503, 1505, 1505, 1515, 1524, 1530, 1630, 1643, 3001, 3009, 3015, 3018, 3021, 3025, 3026, 3033, 3034, 3037, 3037, 3051, 3064, 3067, 3076, 3080, 3088, 3089, 3091, 3101, 3104, 3108, 3136, 3146, 3164, 3221, 3500, 3520
Zero-point energy: 276.5 kcal/mol
Entropy at 298.15 K (vibrations below 60 cm^-1 counted as 60): 607.1 J/(mol K)
Rotational constants (GHz): 0.669, 0.148, 0.133

49
CC(C)c1c(OC[C@H]2CCCNC2)ccc2c1CCNC2 C18H28N2O
C -2.015 -2.372 -3.972
H 4.042 2.668 2.532
H 1.560 3.300 -1.559
H 0.380 -2.073 3.108
C 0.429 1.561 -1.047
H 1.197 2.508 3.592
H 1.757 -1.414 2.217
H 0.309 -1.924 1.349
H 3.725 3.715 0.375
H -3.709 -2.706 -2.703
C -1.436 -0.086 2.602
C -1.389 -3.061 -1.225
H 2.046 4.780 2.488
H 0.486 0.366 3.333
C 1.788 2.814 0.512
H -1.932 -4.456 -3.458
C -2.941 -1.940 -2.837
C 0.059 0.691 -0.025
H 2.396 4.844 0.204
H 2.331 1.198 3.344
C 1.420 1.932 1.538
H -1.844 0.922 2.681
H -0.524 -3.901 -4.349
H 0.254 -2.838 -2.416
C 0.082 -0.045 2.410
H -1.931 -0.591 1.778
C 1.988 2.147 2.927
H -0.791 -2.938 -0.323
H -2.095 -3.875 -1.038
C 3.146 3.139 2.946
C 2.734 3.970 0.762
C -1.234 -3.621 -3.571
H -2.910 -1.640 -0.705
N -0.515 -3.489 -2.310
C 0.668 -1.450 2.260
C -2.187 -1.784 -1.513
C 1.284 2.617 -0.765
H -1.671 -0.618 3.525
N 2.897 4.338 2.159
C 0.525 0.876 1.288
H -1.887 0.328 -1.821
C -1.302 -0.553 -1.537
H -0.488 -0.662 -2.261
H -3.460 -1.014 -3.091
H 0.057 1.431 -2.050
H -2.596 -2.568 -4.875
O -0.765 -0.378 -0.236
H -1.313 -1.570 -4.217
H 3.377 3.422 3.972

CC(C)C[C@](N)(C#N)[Si](C)(C)C, C9H20N2Si

Frequencies (harmonic, cm-1): 40, 57, 86, 106, 121, 140, 159, 165, 172, 185, 192, 199, 212, 232, 239, 260, 282, 305, 309, 349, 381, 412, 426, 488, 592, 636, 688, 702, 706, 719, 765, 770, 799, 857, 865, 871, 872, 884, 928, 935, 979, 994, 1019, 1139, 1169, 1183, 1204, 1267, 1287, 1292, 1298, 1311, 1345, 1386, 1393, 1410, 1430, 1458, 1462, 1463, 1468, 1472, 1475, 1481, 1492, 1502, 1512, 1516, 1664, 2248, 3021, 3026, 3027, 3029, 3030, 3032, 3034, 3076, 3100, 3107, 3108, 3111, 3113, 3114, 3115, 3116, 3118, 3126, 3490, 3574
Zero-point energy: 174.3 kcal/mol
Entropy at 298.15 K (vibrations below 60 cm^-1 counted as 60): 543.3 J/(mol K)
Rotational constants (GHz): 1.132, 0.550, 0.478

32
CC(C)C[C@](N)(C#N)[Si](C)(C)C C9H20N2Si
H 0.922 0.855 -2.712
H -2.081 -2.134 -2.215
H 1.887 2.488 2.093
H -2.485 -0.638 -0.395
C 0.124 0.127 -2.860
H 2.530 -1.084 -1.008
H -0.826 0.660 -2.886
C -1.099 -2.530 -1.951
H 1.123 3.405 0.793
N -0.424 -2.323 1.850
C -0.339 1.086 2.904
C -0.459 -1.419 1.125
H -2.267 0.530 0.711
N -1.878 0.129 -0.134
H 0.572 1.406 -0.429
H -1.017 2.227 1.219
H 1.798 -2.565 -0.379
C 0.937 2.891 1.736
C -0.513 -0.357 0.106
H -0.738 -3.096 -2.811
H 0.593 3.627 2.461
H -0.615 1.825 3.657
H 1.381 0.411 0.777
H 0.559 0.572 3.250
C -0.085 1.772 1.567
C 0.410 0.817 0.477
C 1.805 -1.871 -1.220
H -1.219 -3.228 -1.121
H 0.280 -0.341 -3.834
H -1.137 0.346 2.856
H 2.155 -2.414 -2.100
Si 0.106 -1.172 -1.526

N=C(C=O)CCF, C4H6FNO

Frequencies (harmonic, cm-1): 42, 108, 148, 189, 299, 403, 452, 558, 629, 783, 854, 925, 1008, 1041, 1061, 1103, 1133, 1231, 1276, 1356, 1374, 1405, 1434, 1465, 1528, 1688, 1759, 2998, 3061, 3075, 3118, 3136, 3451
Zero-point energy: 63.0 kcal/mol
Entropy at 298.15 K (vibrations below 60 cm^-1 counted as 60): 357.3 J/(mol K)
Rotational constants (GHz): 3.772, 1.994, 1.548

13
N=C(C=O)CCF C4H6FNO
F 0.371 2.190 -0.131
C 0.572 -0.110 -0.655
H -1.162 1.158 -0.923
C -0.078 1.212 -1.008
C 0.170 -0.571 0.715
H 0.194 1.520 -2.015
H -1.430 -1.498 1.893
H 1.742 -0.031 1.626
H 0.250 -0.847 -1.392
C -1.183 -1.194 0.865
H 1.655 -0.006 -0.707
N 0.840 -0.475 1.795
O -1.941 -1.347 -0.064